## Bonds broken and formed (calculated, isolated molecules, 298.15 K, bond dissociation enthalpies in kJ/mol, from a machine-learned potential, ±2 kJ/mol)

NCC=C=CC1CO1 + S → SC1CO1 + C=C=CCN: ΔH 32 kJ/mol
  broken: C-C in NCC=C=CC1CO1 360, S-H in S 380
  formed: C-S in SC1CO1 331, C-H in C=C=CCN 377